Distorted molecules: calculated positions (Å) and forces (eV/Å, ±0.009); atoms in the order of the SMILES, hydrogens last

## C[S@](=O)CC(=O)C[C@@H](O)F

Energy above the relaxed shape: 0.286 eV

atom x y z Fx Fy Fz
C1 1.796 0.453 2.120 1.457 0.369 1.487
S2 0.789 1.430 1.085 -0.871 0.382 -0.360
O3 -0.621 1.163 1.525 0.274 -0.014 -0.196
C4 1.044 0.534 -0.465 -0.055 0.027 -0.142
C5 0.433 -0.850 -0.434 -1.987 1.731 -1.785
O6 0.909 -1.690 0.235 1.224 -2.280 1.669
C7 -0.785 -1.138 -1.336 0.396 1.742 0.228
C8 -1.999 -0.148 -1.267 2.845 -0.479 -0.336
O9 -2.545 0.040 -0.077 -0.196 0.240 1.387
F10 -1.509 1.048 -1.797 -0.044 0.690 -0.145
H11 1.686 0.885 3.146 0.030 -0.245 -0.834
H12 2.871 0.587 1.820 -1.025 -0.332 0.179
H13 1.470 -0.578 2.146 0.095 -0.175 -0.215
H14 0.615 1.132 -1.254 -0.052 0.253 -0.080
H15 2.111 0.433 -0.602 0.332 0.056 -0.006
H16 -0.396 -1.124 -2.361 -0.218 -0.042 0.063
H17 -1.142 -2.096 -1.092 -0.320 -1.318 0.261
H18 -2.690 -0.486 -1.974 -1.465 -0.501 -0.779
H19 -1.866 0.360 0.572 -0.414 -0.104 -0.394

Bond to hydrogen, length, relaxed length, force on H away from its neighbour:
C1–H11 1.119 1.087 -0.862
C1–H12 1.124 1.089 -1.068
C1–H13 1.082 1.085 0.133
C4–H14 1.079 1.085 0.219
C4–H15 1.080 1.089 0.323
C7–H16 1.096 1.094 -0.137
C7–H17 1.051 1.088 1.371
C8–H18 1.045 1.087 1.658
O9–H19 0.992 0.976 -0.575

## C=COC/C=C/C

Energy above the relaxed shape: 1.259 eV

atom x y z Fx Fy Fz
C1 2.302 -2.490 -0.514 -1.550 2.842 4.280
C2 1.529 -1.896 -1.386 -1.743 -0.426 -2.200
O3 0.500 -1.054 -1.181 -0.416 0.598 -2.022
C4 0.194 -0.547 0.057 4.221 -2.781 3.721
C5 -0.904 0.352 0.075 -0.613 4.602 2.041
C6 -0.882 1.629 0.674 0.110 -3.114 -2.046
C7 -2.017 2.603 0.685 -0.765 -3.003 -3.028
H8 2.991 -3.145 -0.872 1.954 -1.762 -0.375
H9 2.180 -2.109 0.609 0.766 -1.392 -2.539
H10 1.475 -2.203 -2.460 0.464 0.391 1.013
H11 1.188 -0.128 0.531 -1.822 -0.223 -0.737
H12 0.011 -1.496 0.731 -0.088 1.596 -0.779
H13 -1.816 -0.055 -0.237 -1.369 -0.270 -0.692
H14 0.066 1.980 1.038 0.359 0.061 0.171
H15 -2.933 2.078 0.224 1.215 0.944 0.817
H16 -2.208 2.875 1.648 -0.741 1.163 2.505
H17 -1.757 3.417 0.043 0.023 0.775 -0.129

Bond to hydrogen, length, relaxed length, force on H away from its neighbour:
C1–H8 1.016 1.079 2.594
C1–H9 1.192 1.078 -2.915
C2–H10 1.118 1.080 -1.103
C4–H11 1.178 1.094 -1.913
C4–H12 1.178 1.093 -1.717
C5–H13 1.046 1.085 1.505
C6–H14 1.074 1.086 0.395
C7–H15 1.152 1.088 -1.723
C7–H16 1.019 1.090 2.817
C7–H17 1.069 1.090 0.673

## C=C[C@H](OC(=O)CN(C)C)c1ccc(C#N)cc1

Energy above the relaxed shape: 2.455 eV

atom x y z Fx Fy Fz
C1 0.934 -2.962 0.178 2.634 8.847 1.610
C2 1.739 -1.844 0.470 -2.022 -1.477 -1.304
C3 1.306 -0.363 0.583 -2.715 -3.189 1.829
O4 -0.216 -0.433 0.518 1.825 -1.325 -0.847
C5 -0.860 0.557 1.082 3.182 1.390 0.413
O6 -0.204 1.443 1.643 -2.132 -0.535 -0.327
C7 -2.313 0.435 0.821 0.827 2.132 2.123
N8 -2.768 -0.885 0.822 -3.556 -0.877 -0.165
C9 -4.239 -0.800 0.389 0.919 -1.415 1.225
C10 -2.715 -1.468 2.167 -1.778 0.430 0.794
C11 1.789 0.523 -0.467 -0.565 -2.018 1.074
C12 2.515 1.524 -0.063 2.607 6.564 1.840
C13 3.037 2.466 -1.024 0.383 -0.504 3.741
C14 2.905 2.247 -2.320 -1.087 -1.507 -2.629
C15 3.485 3.128 -3.250 1.889 2.633 -3.347
N16 3.986 3.829 -4.075 -1.457 -1.971 2.427
C17 2.195 1.097 -2.783 0.448 0.396 2.011
C18 1.681 0.271 -1.795 -1.473 -2.802 -3.795
H19 -0.049 -2.820 0.193 -3.973 0.271 -0.316
H20 1.355 -3.810 0.154 2.872 -6.206 -0.341
H21 2.798 -1.992 0.531 0.511 0.013 0.067
H22 1.511 -0.057 1.637 0.188 0.287 -1.143
H23 -2.480 0.977 -0.078 -0.325 0.101 -1.061
H24 -2.702 1.084 1.625 -0.670 -0.144 -0.018
H25 -4.892 -0.257 1.111 0.644 0.142 -0.427
H26 -4.294 -0.409 -0.611 -0.058 0.288 -0.248
H27 -4.625 -1.830 0.396 0.150 0.272 -0.221
H28 -1.697 -1.438 2.462 0.956 -0.536 0.435
H29 -3.167 -2.488 2.184 0.732 0.692 -0.240
H30 -3.291 -0.893 3.008 0.671 -0.446 -1.561
H31 2.589 1.903 1.018 -0.105 -1.207 -1.640
H32 3.615 3.314 -0.704 -0.044 0.147 0.274
H33 2.171 0.869 -3.812 -0.242 -0.245 -0.843
H34 1.174 -0.715 -2.127 0.762 1.799 0.611

Bond to hydrogen, length, relaxed length, force on H away from its neighbour:
C1–H19 0.993 1.081 3.966
C1–H20 0.947 1.080 6.842
C2–H21 1.071 1.084 0.507
C3–H22 1.117 1.090 -0.966
C7–H23 1.063 1.092 1.000
C7–H24 1.104 1.100 0.138
C9–H25 1.115 1.101 -0.585
C9–H26 1.075 1.089 0.338
C9–H27 1.100 1.088 -0.309
C10–H28 1.060 1.090 1.024
C10–H29 1.116 1.088 -0.933
C10–H30 1.170 1.100 -1.671
C12–H31 1.148 1.081 -1.950
C13–H32 1.075 1.080 0.174
C17–H33 1.054 1.079 0.881
C18–H34 1.157 1.082 -2.042